Computed positions (nm) and forces (kJ/mol/nm, ±9), distorted molecules. Atoms in the order of the SMILES, hydrogens last

C=C(C)[SiH2]OCSC

Energy above the relaxed shape: 386.5 kJ/mol

| atom | x (nm) | y (nm) | z (nm) | Fx (kJ/mol/nm) | Fy (kJ/mol/nm) | Fz (kJ/mol/nm) |
| --- | --- | --- | --- | --- | --- | --- |
| C1 | 0.1789 | -0.1265 | -0.2009 | 1748 | -306 | 918 |
| C2 | 0.1182 | -0.0428 | -0.1132 | 1978 | 1383 | -196 |
| C3 | 0.2073 | 0.0561 | 0.0022 | -2483 | 1720 | -9683 |
| Si4 | -0.0461 | -0.0059 | -0.1672 | -3673 | -1285 | 2508 |
| O5 | -0.1539 | -0.0425 | -0.0195 | 2169 | -1453 | -3643 |
| C6 | -0.2200 | 0.0520 | 0.0453 | -2384 | -458 | 3486 |
| S7 | -0.1154 | 0.1363 | 0.1655 | -1183 | 5302 | -3810 |
| C8 | -0.0709 | 0.0148 | 0.2604 | 747 | -4114 | 4792 |
| H9 | 0.1377 | -0.1934 | -0.2818 | 87 | 1060 | 1100 |
| H10 | 0.2880 | -0.1356 | -0.1804 | -592 | -356 | -665 |
| H11 | 0.2969 | 0.0204 | -0.0128 | 4887 | -842 | -948 |
| H12 | 0.1742 | 0.0121 | 0.0743 | -3873 | -3493 | 8750 |
| H13 | 0.1829 | 0.1571 | -0.0213 | 87 | 477 | 376 |
| H14 | -0.0830 | 0.1316 | -0.1879 | 85 | 682 | -416 |
| H15 | -0.0901 | -0.1003 | -0.2797 | 284 | 660 | 709 |
| H16 | -0.2841 | 0.1151 | -0.0103 | 93 | 1434 | -1015 |
| H17 | -0.3049 | 0.0096 | 0.1160 | 1499 | -113 | -1056 |
| H18 | -0.1619 | -0.0266 | 0.3200 | 1700 | 584 | -351 |
| H19 | -0.0236 | -0.0709 | 0.2177 | 86 | -656 | -952 |
| H20 | 0.0151 | 0.0530 | 0.3226 | -1261 | -227 | 98 |

Bond to hydrogen, length, relaxed length, force on H away from its neighbour:
C1–H9 0.1128 0.1082 -1450
C1–H10 0.1114 0.1086 -673
C3–H11 0.0976 0.1091 4940
C3–H12 0.0907 0.1090 10061
C3–H13 0.1065 0.1090 349
Si4–H14 0.1439 0.1481 690
Si4–H15 0.1533 0.1475 -1008
C6–H16 0.1057 0.1092 1333
C6–H17 0.1183 0.1090 -1666
C8–H18 0.1164 0.1089 -1717
C8–H19 0.1068 0.1087 945
C8–H20 0.1128 0.1087 -984

O=C(O)C/C(O)=C\C(=O)CCCl

Energy above the relaxed shape: 446.9 kJ/mol

| atom | x (nm) | y (nm) | z (nm) | Fx (kJ/mol/nm) | Fy (kJ/mol/nm) | Fz (kJ/mol/nm) |
| --- | --- | --- | --- | --- | --- | --- |
| O1 | -0.1144 | -0.2844 | 0.2557 | 695 | -1524 | 2250 |
| C2 | -0.1162 | -0.2899 | 0.1357 | 3562 | 13583 | 5125 |
| O3 | -0.1606 | -0.3722 | 0.0692 | -3708 | -7339 | -8871 |
| C4 | -0.0887 | -0.1433 | 0.0605 | -2812 | -5724 | 1590 |
| C5 | -0.0331 | -0.0481 | 0.1412 | 5179 | 8804 | 364 |
| O6 | -0.0337 | -0.0464 | 0.2719 | -275 | -1314 | 868 |
| C7 | 0.0380 | 0.0762 | 0.0835 | -4695 | -8519 | -2344 |
| C8 | 0.0299 | 0.0884 | -0.0633 | 3189 | 3594 | 3590 |
| O9 | -0.0151 | 0.0163 | -0.1447 | -1602 | -2228 | -2362 |
| C10 | 0.1091 | 0.2157 | -0.1001 | -5149 | -164 | -2883 |
| C11 | 0.1198 | 0.2351 | -0.2492 | -6772 | 2355 | 1686 |
| Cl12 | 0.2005 | 0.3748 | -0.2858 | 1952 | 2727 | -864 |
| H13 | -0.1563 | -0.4532 | 0.1118 | -561 | -2864 | 1315 |
| H14 | -0.0394 | -0.1639 | -0.0235 | 2179 | -430 | -3148 |
| H15 | -0.1833 | -0.1127 | 0.0258 | -1416 | 353 | -325 |
| H16 | -0.0521 | -0.1400 | 0.2994 | -314 | 494 | 147 |
| H17 | 0.0560 | 0.1533 | 0.1419 | 1086 | 3179 | 2619 |
| H18 | 0.0607 | 0.3019 | -0.0574 | -548 | 320 | 166 |
| H19 | 0.1981 | 0.2203 | -0.0623 | 5133 | -390 | 2314 |
| H20 | 0.0087 | 0.2474 | -0.2988 | 2420 | -479 | 1329 |
| H21 | 0.1563 | 0.1570 | -0.2925 | 2455 | -4433 | -2564 |

Bond to hydrogen, length, relaxed length, force on H away from its neighbour:
O3–H13 0.0916 0.0967 3117
C4–H14 0.0996 0.1086 3824
C4–H15 0.1053 0.1093 1482
O6–H16 0.0993 0.0975 -367
C7–H17 0.0984 0.1081 4245
C10–H18 0.1077 0.1092 568
C10–H19 0.0968 0.1092 5604
C11–H20 0.1223 0.1084 -2786
C11–H21 0.0965 0.1084 5668

CC(=O)O[C@@H](N)C(=O)NCBr

Energy above the relaxed shape: 58.2 kJ/mol

| atom | x (nm) | y (nm) | z (nm) | Fx (kJ/mol/nm) | Fy (kJ/mol/nm) | Fz (kJ/mol/nm) |
| --- | --- | --- | --- | --- | --- | --- |
| C1 | 0.1605 | -0.2880 | -0.0606 | -20 | 7 | -5 |
| C2 | 0.1195 | -0.1536 | -0.0099 | 3 | 53 | 18 |
| O3 | 0.1794 | -0.0502 | -0.0276 | -45 | -12 | 42 |
| O4 | 0.0044 | -0.1603 | 0.0600 | 13 | 53 | -84 |
| C5 | -0.0512 | -0.0332 | 0.0973 | 193 | -177 | 1562 |
| N6 | 0.0222 | 0.0358 | 0.2053 | 989 | 4089 | -9796 |
| C7 | -0.0798 | 0.0477 | -0.0299 | 213 | 283 | 232 |
| O8 | -0.1069 | -0.0058 | -0.1351 | 12 | -50 | 108 |
| N9 | -0.0778 | 0.1825 | -0.0110 | 34 | -67 | 45 |
| C10 | -0.1198 | 0.2706 | -0.1127 | -34 | 11 | 12 |
| Br11 | -0.3107 | 0.3190 | -0.0972 | 4 | -8 | -1 |
| H12 | 0.1567 | -0.3611 | 0.0197 | 0 | -12 | 5 |
| H13 | 0.0897 | -0.3189 | -0.1374 | 3 | 6 | 5 |
| H14 | 0.2602 | -0.2821 | -0.1025 | 10 | -2 | -1 |
| H15 | -0.1480 | -0.0598 | 0.1394 | -91 | -57 | -147 |
| H16 | 0.0218 | -0.0049 | 0.2841 | 38 | -3824 | 6722 |
| H17 | 0.1176 | 0.0544 | 0.1636 | -1337 | -325 | 1261 |
| H18 | -0.0600 | 0.2155 | 0.0824 | -12 | 16 | 21 |
| H19 | -0.0672 | 0.3649 | -0.1082 | 18 | 21 | 0 |
| H20 | -0.1104 | 0.2224 | -0.2091 | 9 | -3 | -1 |

Bond to hydrogen, length, relaxed length, force on H away from its neighbour:
C1–H12 0.1087 0.1087 12
C1–H13 0.1089 0.1089 -7
C1–H14 0.1083 0.1083 9
C5–H15 0.1089 0.1089 38
N6–H16 0.0887 0.1008 7727
N6–H17 0.1058 0.1011 -1760
N9–H18 0.1006 0.1006 23
C10–H19 0.1081 0.1081 27
C10–H20 0.1082 0.1082 3

CP(C)[C@@H]1C(=O)N[C@H]1C(C)(C)C

Energy above the relaxed shape: 47.6 kJ/mol

| atom | x (nm) | y (nm) | z (nm) | Fx (kJ/mol/nm) | Fy (kJ/mol/nm) | Fz (kJ/mol/nm) |
| --- | --- | --- | --- | --- | --- | --- |
| C1 | -0.1898 | -0.2366 | -0.0845 | 2237 | 476 | 190 |
| P2 | -0.1375 | -0.0835 | -0.1805 | -198 | 73 | 1304 |
| C3 | -0.0565 | -0.1573 | -0.3215 | -566 | -1692 | -1108 |
| C4 | 0.0167 | -0.0395 | -0.0852 | -133 | 765 | 572 |
| C5 | 0.1028 | -0.1520 | -0.0283 | 489 | -1108 | 266 |
| O6 | 0.1602 | -0.2497 | -0.0750 | -666 | 1270 | 588 |
| N7 | 0.0831 | -0.1100 | 0.1033 | -202 | 945 | -3866 |
| C8 | -0.0052 | 0.0027 | 0.0662 | 2227 | -481 | -1031 |
| C9 | 0.0410 | 0.1380 | 0.1126 | -553 | 1236 | 671 |
| C10 | 0.0332 | 0.1432 | 0.2658 | -407 | -1321 | 484 |
| C11 | -0.0583 | 0.2426 | 0.0585 | -506 | -620 | -955 |
| C12 | 0.1825 | 0.1736 | 0.0722 | -297 | 1534 | -573 |
| H13 | -0.1018 | -0.3070 | -0.0768 | -935 | 567 | -40 |
| H14 | -0.2216 | -0.2072 | 0.0152 | -33 | -11 | 24 |
| H15 | -0.2697 | -0.2835 | -0.1343 | -967 | -569 | -600 |
| H16 | 0.0141 | -0.2362 | -0.2934 | 150 | 343 | 41 |
| H17 | -0.0097 | -0.0825 | -0.3843 | 85 | 68 | -69 |
| H18 | -0.1348 | -0.2112 | -0.3818 | 597 | 685 | 356 |
| H19 | 0.0708 | 0.0381 | -0.1420 | -98 | -455 | 126 |
| H20 | 0.1034 | -0.1589 | 0.1828 | 376 | -1159 | 2376 |
| H21 | -0.1021 | -0.0162 | 0.0958 | -2205 | -181 | 737 |
| H22 | -0.0682 | 0.1150 | 0.3054 | 779 | 282 | -448 |
| H23 | 0.1055 | 0.0707 | 0.3088 | -328 | 399 | -129 |
| H24 | 0.0582 | 0.2410 | 0.3035 | 76 | 352 | 63 |
| H25 | -0.0631 | 0.2429 | -0.0528 | 147 | -103 | 606 |
| H26 | -0.1607 | 0.2203 | 0.0927 | 343 | 83 | -15 |
| H27 | -0.0337 | 0.3431 | 0.0883 | 209 | 329 | 285 |
| H28 | 0.2154 | 0.2717 | 0.1130 | -412 | -605 | 51 |
| H29 | 0.1899 | 0.1875 | -0.0349 | 3 | -113 | -367 |
| H30 | 0.2539 | 0.1016 | 0.1000 | 788 | -989 | 461 |

Bond to hydrogen, length, relaxed length, force on H away from its neighbour:
C1–H13 0.1130 0.1090 -1085
C1–H14 0.1087 0.1090 29
C1–H15 0.1052 0.1090 1272
C3–H16 0.1095 0.1091 -140
C3–H17 0.1083 0.1090 124
C3–H18 0.1126 0.1090 -934
C4–H19 0.1103 0.1089 -433
N7–H20 0.0955 0.1008 2651
C8–H21 0.1031 0.1095 2318
C10–H22 0.1125 0.1092 -931
C10–H23 0.1111 0.1092 -524
C10–H24 0.1078 0.1091 359
C11–H25 0.1114 0.1092 -612
C11–H26 0.1102 0.1091 -340
C11–H27 0.1077 0.1090 434
C12–H28 0.1112 0.1092 -637
C12–H29 0.1083 0.1090 349
C12–H30 0.1051 0.1089 1334

N#C[C@@H]1CC[C@H](CF)C1

Energy above the relaxed shape: 259.7 kJ/mol

| atom | x (nm) | y (nm) | z (nm) | Fx (kJ/mol/nm) | Fy (kJ/mol/nm) | Fz (kJ/mol/nm) |
| --- | --- | --- | --- | --- | --- | --- |
| N1 | 0.1283 | 0.0739 | -0.3136 | 2153 | 2484 | -2529 |
| C2 | 0.0592 | 0.0041 | -0.2586 | -2299 | -3283 | 4716 |
| C3 | -0.0026 | -0.0787 | -0.1357 | 1113 | 11222 | 650 |
| C4 | -0.1380 | -0.0021 | -0.0990 | -443 | -3130 | 1257 |
| C5 | -0.0977 | 0.0704 | 0.0305 | -3040 | 2741 | -319 |
| C6 | -0.0060 | -0.0193 | 0.1005 | 2392 | -1563 | 813 |
| C7 | 0.0860 | 0.0421 | 0.2123 | -3724 | 2229 | -2582 |
| F8 | 0.1585 | -0.0552 | 0.2671 | 1513 | 0 | 193 |
| C9 | 0.0903 | -0.0762 | -0.0134 | -1699 | 919 | 800 |
| H10 | -0.0075 | -0.1614 | -0.1722 | -1388 | -9415 | -3605 |
| H11 | -0.2130 | -0.0869 | -0.0670 | 1172 | 1441 | -616 |
| H12 | -0.1887 | 0.0541 | -0.1784 | 582 | -9 | 264 |
| H13 | -0.0471 | 0.1686 | -0.0017 | -753 | -1078 | 777 |
| H14 | -0.2020 | 0.0897 | 0.0926 | 2723 | 20 | -1327 |
| H15 | -0.0668 | -0.1014 | 0.1457 | 609 | 330 | -252 |
| H16 | 0.1209 | 0.1453 | 0.1678 | 1159 | -2256 | 708 |
| H17 | 0.0152 | 0.0813 | 0.2816 | -345 | 7 | 1306 |
| H18 | 0.1766 | -0.0101 | -0.0188 | -92 | -49 | -362 |
| H19 | 0.1218 | -0.1751 | 0.0110 | 368 | -608 | 111 |

Bond to hydrogen, length, relaxed length, force on H away from its neighbour:
C3–H10 0.0905 0.1088 10129
C4–H11 0.1176 0.1090 -1953
C4–H12 0.1097 0.1088 -465
C5–H13 0.1151 0.1094 -1469
C5–H14 0.1229 0.1089 -2978
C6–H15 0.1117 0.1094 -676
C7–H16 0.1177 0.1092 -1902
C7–H17 0.1065 0.1090 1081
C9–H18 0.1088 0.1090 -85
C9–H19 0.1066 0.1086 698

O=[N+]([O-])CC[C@@H](Cl)c1ccc([N+](=O)[O-])cc1

Energy above the relaxed shape: 477.3 kJ/mol

| atom | x (nm) | y (nm) | z (nm) | Fx (kJ/mol/nm) | Fy (kJ/mol/nm) | Fz (kJ/mol/nm) |
| --- | --- | --- | --- | --- | --- | --- |
| O1 | 0.3144 | 0.1124 | -0.1467 | 2088 | -1034 | 1875 |
| N2 | 0.3915 | 0.0453 | -0.0701 | -467 | -1489 | -3509 |
| O3 | 0.5052 | 0.0011 | -0.1024 | -2005 | 1556 | 630 |
| C4 | 0.3362 | -0.0145 | 0.0571 | 84 | 3046 | 60 |
| C5 | 0.1819 | -0.0075 | 0.0681 | 2415 | 6225 | -1596 |
| C6 | 0.0963 | -0.0756 | -0.0358 | 3254 | 226 | 375 |
| Cl7 | 0.1336 | -0.2383 | -0.0084 | 323 | -3735 | 93 |
| C8 | -0.0372 | -0.0461 | -0.0028 | -3478 | 5530 | -7589 |
| C9 | -0.1083 | 0.0471 | -0.1124 | 4310 | -2503 | 2638 |
| C10 | -0.2305 | 0.0928 | -0.1078 | -5678 | -670 | 1961 |
| C11 | -0.3090 | 0.0401 | 0.0056 | 3213 | -2584 | 1673 |
| N12 | -0.4486 | 0.0595 | 0.0303 | -155 | 4399 | -5157 |
| O13 | -0.5112 | 0.0264 | 0.1241 | -626 | -1429 | 2151 |
| O14 | -0.4974 | 0.1365 | -0.0636 | 472 | -1717 | 1809 |
| C15 | -0.2413 | -0.0541 | 0.1030 | -12213 | 5763 | -1298 |
| C16 | -0.1213 | -0.0797 | 0.0899 | 8644 | -6844 | 4466 |
| H17 | 0.3759 | -0.1112 | 0.0603 | 769 | -1187 | 268 |
| H18 | 0.3931 | 0.0636 | 0.1207 | -1325 | -1763 | 271 |
| H19 | 0.1638 | -0.0170 | 0.1733 | -922 | -509 | 264 |
| H20 | 0.1700 | 0.1161 | 0.0393 | -163 | -2994 | 1133 |
| H21 | 0.1342 | -0.0571 | -0.1402 | -920 | 501 | 1126 |
| H22 | -0.0536 | 0.0811 | -0.1938 | 1437 | 143 | -1238 |
| H23 | -0.2860 | 0.1426 | -0.1899 | 761 | -53 | 775 |
| H24 | -0.3124 | -0.0779 | 0.1833 | 814 | -466 | -257 |
| H25 | -0.0792 | -0.1627 | 0.1622 | -629 | 1589 | -925 |

Bond to hydrogen, length, relaxed length, force on H away from its neighbour:
C4–H17 0.1046 0.1087 1398
C4–H18 0.1157 0.1089 -1693
C5–H19 0.1072 0.1092 460
C5–H20 0.1275 0.1089 -3144
C6–H21 0.1126 0.1087 -1271
C9–H22 0.1038 0.1082 1775
C10–H23 0.1109 0.1078 -978
C15–H24 0.1099 0.1078 -614
C16–H25 0.1179 0.1080 -1911